Computed binding of pairs of molecules (gas phase, best geometry found, against the relaxed molecules far apart, ±0.1 kcal/mol)

| pair | interaction energy (kcal/mol) | closest contact |
| --- | --- | --- |
| CCCCCBr with Cl | -4.2 | Br···H 2.53 Å |
| [SiH3]OC[C@@H]1CO1 with O=c1cccc[nH]1 | -11.8 | O···H 1.87 Å |
| CN(C)[C@@H]1CN1 with CNC(C)=O | -6.8 | N···H 2.01 Å |
| [SiH3]/C=C/CBr with Oc1ccccc1 | -7.7 | H···O 2.57 Å |
| [SiH4] with O=S=O | -1.3 | H···O 3.11 Å |
| C=CO with O | -6.3 | H···O 1.89 Å |
| NS(=O)(=O)C[SiH3] with CN | -10.2 | H···N 1.91 Å |
| [SiH3]C[SiH2]S with Fc1ccccc1 | -4.8 | H···F 2.66 Å |
| [SiH3]c1cc[nH]n1 with O | -8.6 | N···H 2.06 Å |
| C[C@@H](Br)CCl with c1cc[nH]c1 | -5.7 | H···C 2.60 Å |
| BC[SiH3] with C#C | -2.7 | B···C 2.78 Å |
| CS(C)=O with NC=O | -11.3 | O···H 1.87 Å |

19
CCCCCBr and Cl, interaction energy -4.2 kcal/mol
C -0.8193 -0.1743 2.8166
C -1.0205 0.2717 1.3762
C -0.0921 -0.4539 0.4122
C -0.2691 0.0108 -1.0292
C 0.6553 -0.7480 -1.9515
Br 0.5105 -0.1038 -3.7921
H -0.9934 -1.2458 2.9183
H -1.4997 0.3399 3.4932
H 0.1994 0.0289 3.1473
H -2.0563 0.0974 1.0762
H -0.8507 1.3475 1.2936
H 0.9453 -0.2901 0.7178
H -0.2714 -1.5311 0.4791
H -0.0551 1.0785 -1.0978
H -1.3026 -0.1339 -1.3491
H 1.7000 -0.6180 -1.6844
H 0.4173 -1.8060 -2.0022
Cl 2.7481 2.2491 -1.9521
H 2.0543 1.6810 -2.8722